Vibrations, calculated (gas phase, harmonic):

**CNCc1cc(N)c(/C=N\O)c(C)c1N(C)[C@@](C)(N)OC, C14H25N5O2**

Vibrational wavenumbers, cm⁻¹: 43, 47, 59, 70, 76, 79, 112, 125, 147, 156, 173, 188, 213, 227, 241, 244, 256, 266, 273, 280, 287, 298, 306, 316, 328, 336, 350, 358, 366, 404, 415, 431, 470, 493, 518, 524, 542, 561, 597, 618, 622, 649, 671, 703, 751, 783, 798, 807, 857, 870, 886, 900, 911, 945, 965, 978, 988, 1023, 1048, 1062, 1080, 1091, 1114, 1134, 1136, 1140, 1147, 1156, 1170, 1177, 1188, 1212, 1214, 1244, 1252, 1284, 1315, 1326, 1338, 1366, 1375, 1386, 1401, 1423, 1430, 1455, 1457, 1464, 1470, 1481, 1487, 1491, 1496, 1498, 1498, 1505, 1514, 1515, 1517, 1526, 1529, 1541, 1622, 1646, 1662, 1670, 1695, 2966, 2994, 2996, 3012, 3045, 3059, 3064, 3067, 3070, 3071, 3110, 3112, 3119, 3130, 3139, 3145, 3151, 3162, 3166, 3512, 3516, 3558, 3598, 3658, 3838
Zero-point energy: 248.9 kcal/mol
Entropy at 298.15 K (vibrations below 60 cm^-1 counted as 60): 654.0 J/(mol K)
Rotational constants (GHz): 0.456, 0.230, 0.183

**CNCc1cc(N)cn1CCO/C=N/O, C9H16N4O2**

Vibrational wavenumbers, cm⁻¹: 24, 39, 56, 71, 99, 120, 120, 141, 160, 191, 228, 242, 267, 288, 293, 316, 337, 383, 388, 402, 465, 496, 599, 627, 642, 682, 715, 727, 760, 804, 806, 825, 862, 957, 974, 982, 987, 1006, 1012, 1055, 1103, 1108, 1133, 1155, 1182, 1188, 1196, 1229, 1255, 1262, 1286, 1305, 1315, 1372, 1395, 1402, 1420, 1447, 1458, 1468, 1482, 1496, 1500, 1505, 1512, 1520, 1526, 1558, 1638, 1665, 1702, 2972, 2973, 3047, 3051, 3059, 3072, 3100, 3124, 3127, 3184, 3237, 3248, 3519, 3539, 3632, 3860
Zero-point energy: 163.9 kcal/mol
Entropy at 298.15 K (vibrations below 60 cm^-1 counted as 60): 541.6 J/(mol K)
Rotational constants (GHz): 0.645, 0.357, 0.260